**Computed bond dissociation enthalpies (gas phase, 298.15 K, from a machine-learned potential, ±0.5 kcal/mol)**

**C#CC(C)(C)CN(C)C**

| bond | radicals formed | bond dissociation enthalpy (kcal/mol) |
| --- | --- | --- |
| C-C | C#C[C](C)C + [CH2]N(C)C | 66.5 |
| C-C | C#C[C](C)CN(C)C + [CH3] (methyl radical) | 74.8 |
| C-N | C#CC(C)(C)C[N]C + [CH3] (methyl radical) | 75.8 |
| C-N | C#CC([CH2])(C)C + C[N]C | 79.2 |
| C-H | C#CC(C)(C)CN([CH2])C + [H] (hydrogen atom) | 91.4 |
| C-H | C#CC(C)(C)[CH]N(C)C + [H] (hydrogen atom) | 92.8 |
| C-H | C#CC([CH2])(C)CN(C)C + [H] (hydrogen atom) | 102.9 |
| C-C | [C]#C + C[C](C)CN(C)C | 120.1 |
| C-H | [C]#CC(C)(C)CN(C)C + [H] (hydrogen atom) | 132.5 |

**C#CC(C)(C)CNC(C)=O**

| bond | radicals formed | bond dissociation enthalpy (kcal/mol) |
| --- | --- | --- |
| C-C | C#C[C](C)C + [CH2]NC(C)=O | 71.9 |
| C-C | C#C[C](C)CNC(C)=O + [CH3] (methyl radical) | 79.0 |
| C-C | C#CC(C)(C)CN[C]=O + [CH3] (methyl radical) | 88.5 |
| C-H | C#CC(C)(C)[CH]NC(C)=O + [H] (hydrogen atom) | 96.2 |
| C-N | C#CC(C)(C)C[NH] + C[C]=O (acetyl radical) | 97.9 |
| C-H | C#CC(C)(C)CNC([CH2])=O + [H] (hydrogen atom) | 98.5 |
| C-N | C#CC([CH2])(C)C + CC([NH])=O | 98.8 |
| C-H | C#CC([CH2])(C)CNC(C)=O + [H] (hydrogen atom) | 103.1 |
| N-H | C#CC(C)(C)C[N]C(C)=O + [H] (hydrogen atom) | 108.3 |
| C-C | [C]#C + C[C](C)CNC(C)=O | 124.0 |
| C-H | [C]#CC(C)(C)CNC(C)=O + [H] (hydrogen atom) | 132.7 |

**C#CC(C)(C)CO**

| bond | radicals formed | bond dissociation enthalpy (kcal/mol) |
| --- | --- | --- |
| C-C | C#C[C](C)C + [CH2]O | 74.9 |
| C-C | C#C[C](C)CO + [CH3] (methyl radical) | 78.9 |
| C-H | C#CC(C)(C)[CH]O + [H] (hydrogen atom) | 96.3 |
| C-O | C#CC([CH2])(C)C + [OH] (hydroxyl radical) | 97.1 |
| C-H | C#CC([CH2])(C)CO + [H] (hydrogen atom) | 102.9 |
| O-H | C#CC(C)(C)C[O] + [H] (hydrogen atom) | 105.5 |
| C-C | [C]#C + C[C](C)CO | 123.7 |
| C-H | [C]#CC(C)(C)CO + [H] (hydrogen atom) | 132.8 |

**C#CC(C)(C)COC**

| bond | radicals formed | bond dissociation enthalpy (kcal/mol) |
| --- | --- | --- |
| C-C | C#C[C](C)C + [CH2]OC | 73.7 |
| C-C | C#C[C](C)COC + [CH3] (methyl radical) | 77.8 |
| C-O | C#CC(C)(C)C[O] + [CH3] (methyl radical) | 83.1 |
| C-O | C#CC([CH2])(C)C + C[O] (methoxy radical) | 87.5 |
| C-H | C#CC(C)(C)CO[CH2] + [H] (hydrogen atom) | 96.4 |
| C-H | C#CC(C)(C)[CH]OC + [H] (hydrogen atom) | 96.5 |
| C-H | C#CC([CH2])(C)COC + [H] (hydrogen atom) | 103.2 |
| C-C | [C]#C + COC[C](C)C | 123.1 |
| C-H | [C]#CC(C)(C)COC + [H] (hydrogen atom) | 133.0 |

**C#CC(C)(C)COC(C)=O**

| bond | radicals formed | bond dissociation enthalpy (kcal/mol) |
| --- | --- | --- |
| C-C | C#C[C](C)C + [CH2]OC(C)=O | 76.0 |
| C-C | C#C[C](C)COC(C)=O + [CH3] (methyl radical) | 78.0 |
| C-O | C#CC([CH2])(C)C + CC([O])=O | 90.2 |
| C-C | C#CC(C)(C)CO[C]=O + [CH3] (methyl radical) | 94.1 |
| C-O | C#CC(C)(C)C[O] + C[C]=O (acetyl radical) | 98.7 |
| C-H | C#CC(C)(C)COC([CH2])=O + [H] (hydrogen atom) | 98.8 |
| C-H | C#CC(C)(C)[CH]OC(C)=O + [H] (hydrogen atom) | 99.1 |
| C-H | C#CC([CH2])(C)COC(C)=O + [H] (hydrogen atom) | 103.4 |
| C-C | [C]#C + C[C](C)COC(C)=O | 122.1 |
| C-H | [C]#CC(C)(C)COC(C)=O + [H] (hydrogen atom) | 133.3 |

**C#CC(C)(C)CS**

| bond | radicals formed | bond dissociation enthalpy (kcal/mol) |
| --- | --- | --- |
| C-C | C#C[C](C)C + [CH2]S | 70.7 |
| C-S | C#CC([CH2])(C)C + [SH] (sulfanyl radical) | 76.6 |
| C-C | C#C[C](C)CS + [CH3] (methyl radical) | 76.6 |
| S-H | C#CC(C)(C)C[S] + [H] (hydrogen atom) | 87.2 |
| C-H | C#CC(C)(C)[CH]S + [H] (hydrogen atom) | 94.6 |
| C-H | C#CC([CH2])(C)CS + [H] (hydrogen atom) | 103.5 |
| C-C | [C]#C + C[C](C)CS | 120.6 |
| C-H | [C]#CC(C)(C)CS + [H] (hydrogen atom) | 133.2 |

**C#CC(C)(C)Cc1ccccc1**

| bond | radicals formed | bond dissociation enthalpy (kcal/mol) |
| --- | --- | --- |
| C-C | C#C[C](C)C + [CH2]c1ccccc1 (benzyl radical) | 64.4 |
| C-C | C#C[C](C)Cc1ccccc1 + [CH3] (methyl radical) | 76.9 |
| C-H | C#CC(C)(C)[CH]c1ccccc1 + [H] (hydrogen atom) | 90.7 |
| C-H | C#CC([CH2])(C)Cc1ccccc1 + [H] (hydrogen atom) | 103.2 |
| C-C | C#CC([CH2])(C)C + [c]1ccccc1 (phenyl radical) | 104.3 |
| C-H | C#CC(C)(C)Cc1[c]cccc1 + [H] (hydrogen atom) | 112.3 |
| C-H | C#CC(C)(C)Cc1c[c]ccc1 + [H] (hydrogen atom) | 112.5 |
| C-H | C#CC(C)(C)Cc1cc[c]cc1 + [H] (hydrogen atom) | 112.8 |
| C-C | [C]#C + C[C](C)Cc1ccccc1 | 121.9 |
| C-H | [C]#CC(C)(C)Cc1ccccc1 + [H] (hydrogen atom) | 132.9 |

**C#CCC(C)(C)Br**

| bond | radicals formed | bond dissociation enthalpy (kcal/mol) |
| --- | --- | --- |
| C-Br | C#CC[C](C)C + [Br] (bromine atom) | 71.3 |
| C-C | C#C[CH2] + C[C](C)Br | 77.1 |
| C-H | C#C[CH]C(C)(C)Br + [H] (hydrogen atom) | 88.8 |
| C-C | C#CC[C](C)Br + [CH3] (methyl radical) | 89.9 |
| C-H | C#CCC([CH2])(C)Br + [H] (hydrogen atom) | 100.3 |
| C-C | [C]#C + [CH2]C(C)(C)Br | 123.0 |
| C-H | [C]#CCC(C)(C)Br + [H] (hydrogen atom) | 133.4 |